**Calculated conformers (isolated molecules, atoms numbered as in the SMILES, hydrogens last, from a machine-learned potential, ±0.004 eV)**

CC(=O)N[C@H]1CN[C@H](CCC[C@@H]2CCCCC[C@@H]2NC(C)=O)C1

conformer	shape	ΔE (eV)
1	C1-C2-N4-C5 177°; C2-N4-C5-C6 68°; N7-C8-C9-C10 143°; C8-C9-C10-C11 58°; C9-C10-C11-C12 -166°; hydrogen bond N4-H···O22 2.02 Å	0.000
2	C1-C2-N4-C5 177°; C2-N4-C5-C6 167°; N7-C8-C9-C10 68°; C8-C9-C10-C11 -178°; C9-C10-C11-C12 -172°	0.040
3	C1-C2-N4-C5 175°; C2-N4-C5-C6 76°; N7-C8-C9-C10 68°; C8-C9-C10-C11 -172°; C9-C10-C11-C12 -173°	0.049
4	C1-C2-N4-C5 -179°; C2-N4-C5-C6 79°; N7-C8-C9-C10 63°; C8-C9-C10-C11 -172°; C9-C10-C11-C12 -68°	0.059
5	C1-C2-N4-C5 176°; C2-N4-C5-C6 70°; N7-C8-C9-C10 65°; C8-C9-C10-C11 -170°; C9-C10-C11-C12 -58°	0.076

CN(/C=C/c1ccc(F)cc1)CC(N)=O

conformer	shape	ΔE (eV)
1	C1-N2-C3-C4 -1°; C3-C4-C5-C6 -157°; C1-N2-C12-C13 -69°; N2-C12-C13-N14 -23°; C12-C13-N14-H27 -5°	0.000
2	C1-N2-C3-C4 -148°; C3-C4-C5-C6 17°; C1-N2-C12-C13 -149°; N2-C12-C13-N14 28°; C12-C13-N14-H27 -173°	0.003
3	C1-N2-C3-C4 9°; C3-C4-C5-C6 161°; C1-N2-C12-C13 -76°; N2-C12-C13-N14 -23°; C12-C13-N14-H27 0°	0.014
4	C1-N2-C3-C4 11°; C3-C4-C5-C6 19°; C1-N2-C12-C13 -75°; N2-C12-C13-N14 -25°; C12-C13-N14-H27 2°	0.027

O=C(O[C@H]1CC[C@@H](O)CCO1)c1cccc(Br)c1

conformer	shape	ΔE (eV)
1	O1-C2-O3-C4 -7°; C2-O3-C4-C5 151°; C6-C7-O8-H25 -175°; O1-C2-C12-C13 -4°	0.000
2	O1-C2-O3-C4 -5°; C2-O3-C4-C5 155°; C6-C7-O8-H25 -58°; O1-C2-C12-C13 -179°	0.007
3	O1-C2-O3-C4 0°; C2-O3-C4-C5 84°; C6-C7-O8-H25 66°; O1-C2-C12-C13 -1°; hydrogen bond O8-H···O11 2.13 Å	0.089
4	O1-C2-O3-C4 -6°; C2-O3-C4-C5 162°; C6-C7-O8-H25 -55°; O1-C2-C12-C13 -2°	0.096
5	O1-C2-O3-C4 -5°; C2-O3-C4-C5 162°; C6-C7-O8-H25 -57°; O1-C2-C12-C13 176°	0.102